Computed hydrolysis of the C(=O)-N bond with O by substituent (isolated molecules, 298.15 K, machine-learned potential, ±0.8 kcal/mol)

{"substituent": "cyano", "molecule": "COC(=O)CNC(=O)c1cccc(C#N)c1", "product": "COC(=O)CN + N#Cc1cccc(C(=O)O)c1", "reaction_enthalpy_kcal_per_mol": 5.8}
{"substituent": "chloro", "molecule": "COC(=O)CNC(=O)c1cccc(Cl)c1", "product": "COC(=O)CN + O=C(O)c1cccc(Cl)c1", "reaction_enthalpy_kcal_per_mol": 5.6}
{"substituent": "trifluoromethyl", "molecule": "COC(=O)CNC(=O)c1cccc(C(F)(F)F)c1", "product": "COC(=O)CN + O=C(O)c1cccc(C(F)(F)F)c1", "reaction_enthalpy_kcal_per_mol": 5.7}
{"substituent": "acetyl", "molecule": "COC(=O)CNC(=O)c1cccc(C(C)=O)c1", "product": "CC(=O)c1cccc(C(=O)O)c1 + COC(=O)CN", "reaction_enthalpy_kcal_per_mol": 5.6}
{"substituent": "H", "molecule": "COC(=O)CNC(=O)c1ccccc1", "product": "COC(=O)CN + O=C(O)c1ccccc1", "reaction_enthalpy_kcal_per_mol": 5.3}
{"substituent": "mercapto", "molecule": "COC(=O)CNC(=O)c1cccc(S)c1", "product": "COC(=O)CN + O=C(O)c1cccc(S)c1", "reaction_enthalpy_kcal_per_mol": 5.7}
{"substituent": "methyl", "molecule": "COC(=O)CNC(=O)c1cccc(C)c1", "product": "COC(=O)CN + Cc1cccc(C(=O)O)c1", "reaction_enthalpy_kcal_per_mol": 5.3}
{"substituent": "bromo", "molecule": "COC(=O)CNC(=O)c1cccc(Br)c1", "product": "COC(=O)CN + O=C(O)c1cccc(Br)c1", "reaction_enthalpy_kcal_per_mol": 5.6}
{"substituent": "ethyl", "molecule": "CCc1cccc(C(=O)NCC(=O)OC)c1", "product": "CCc1cccc(C(=O)O)c1 + COC(=O)CN", "reaction_enthalpy_kcal_per_mol": 5.4}
{"substituent": "methoxy", "molecule": "COC(=O)CNC(=O)c1cccc(OC)c1", "product": "COC(=O)CN + COc1cccc(C(=O)O)c1", "reaction_enthalpy_kcal_per_mol": 5.6}
{"substituent": "cyclopropyl", "molecule": "COC(=O)CNC(=O)c1cccc(C2CC2)c1", "product": "COC(=O)CN + O=C(O)c1cccc(C2CC2)c1", "reaction_enthalpy_kcal_per_mol": 5.4}
{"substituent": "formyl", "molecule": "COC(=O)CNC(=O)c1cccc(C=O)c1", "product": "COC(=O)CN + O=Cc1cccc(C(=O)O)c1", "reaction_enthalpy_kcal_per_mol": 5.7}
{"substituent": "acetoxy", "molecule": "COC(=O)CNC(=O)c1cccc(OC(C)=O)c1", "product": "CC(=O)Oc1cccc(C(=O)O)c1 + COC(=O)CN", "reaction_enthalpy_kcal_per_mol": 5.6}
{"substituent": "fluoro", "molecule": "COC(=O)CNC(=O)c1cccc(F)c1", "product": "COC(=O)CN + O=C(O)c1cccc(F)c1", "reaction_enthalpy_kcal_per_mol": 5.7}
{"substituent": "nitro", "molecule": "COC(=O)CNC(=O)c1cccc([N+](=O)[O-])c1", "product": "COC(=O)CN + O=C(O)c1cccc([N+](=O)[O-])c1", "reaction_enthalpy_kcal_per_mol": 6.0}
{"substituent": "carboxy", "molecule": "COC(=O)CNC(=O)c1cccc(C(=O)O)c1", "product": "COC(=O)CN + O=C(O)c1cccc(C(=O)O)c1", "reaction_enthalpy_kcal_per_mol": 5.7}
{"substituent": "ethynyl", "molecule": "C#Cc1cccc(C(=O)NCC(=O)OC)c1", "product": "C#Cc1cccc(C(=O)O)c1 + COC(=O)CN", "reaction_enthalpy_kcal_per_mol": 5.6}
{"substituent": "methylthio", "molecule": "COC(=O)CNC(=O)c1cccc(SC)c1", "product": "COC(=O)CN + CSc1cccc(C(=O)O)c1", "reaction_enthalpy_kcal_per_mol": 5.6}
{"substituent": "methoxycarbonyl", "molecule": "COC(=O)CNC(=O)c1cccc(C(=O)OC)c1", "product": "COC(=O)CN + COC(=O)c1cccc(C(=O)O)c1", "reaction_enthalpy_kcal_per_mol": 5.7}
{"substituent": "vinyl", "molecule": "C=Cc1cccc(C(=O)NCC(=O)OC)c1", "product": "C=Cc1cccc(C(=O)O)c1 + COC(=O)CN", "reaction_enthalpy_kcal_per_mol": 5.4}
{"substituent": "amino", "molecule": "COC(=O)CNC(=O)c1cccc(N)c1", "product": "COC(=O)CN + Nc1cccc(C(=O)O)c1", "reaction_enthalpy_kcal_per_mol": 5.6}
{"substituent": "methylsulfonyl", "molecule": "COC(=O)CNC(=O)c1cccc(S(C)(=O)=O)c1", "product": "COC(=O)CN + CS(=O)(=O)c1cccc(C(=O)O)c1", "reaction_enthalpy_kcal_per_mol": 5.7}
{"substituent": "hydroxy", "molecule": "COC(=O)CNC(=O)c1cccc(O)c1", "product": "COC(=O)CN + O=C(O)c1cccc(O)c1", "reaction_enthalpy_kcal_per_mol": 5.7}
{"substituent": "hydroxymethyl", "molecule": "COC(=O)CNC(=O)c1cccc(CO)c1", "product": "COC(=O)CN + O=C(O)c1cccc(CO)c1", "reaction_enthalpy_kcal_per_mol": 5.4}
{"substituent": "tert-butyl", "molecule": "COC(=O)CNC(=O)c1cccc(C(C)(C)C)c1", "product": "CC(C)(C)c1cccc(C(=O)O)c1 + COC(=O)CN", "reaction_enthalpy_kcal_per_mol": 5.3}
{"substituent": "aminomethyl", "molecule": "COC(=O)CNC(=O)c1cccc(CN)c1", "product": "COC(=O)CN + NCc1cccc(C(=O)O)c1", "reaction_enthalpy_kcal_per_mol": 5.3}
{"substituent": "isopropyl", "molecule": "COC(=O)CNC(=O)c1cccc(C(C)C)c1", "product": "CC(C)c1cccc(C(=O)O)c1 + COC(=O)CN", "reaction_enthalpy_kcal_per_mol": 5.3}
{"substituent": "dimethylamino", "molecule": "COC(=O)CNC(=O)c1cccc(N(C)C)c1", "product": "CN(C)c1cccc(C(=O)O)c1 + COC(=O)CN", "reaction_enthalpy_kcal_per_mol": 5.5}